## Geometry and vibrations, calculated (isolated molecules, Å, at the energy minimum)

### CS(=O)(=O)[C@]12C[C@@H](C(N)=O)C[C@H]1C[C@H](/C=N/O)C[C@H]2OC1(O)CC1, C15H24N2O6S

48
CS(=O)(=O)[C@]12C[C@@H](C(N)=O)C[C@H]1C[C@H](/C=N/O)C[C@H]2OC1(O)CC1 C15H24N2O6S
O -1.894 -1.267 2.847
N 1.109 3.471 -0.753
C 1.546 1.112 1.677
C 1.968 1.425 0.218
H 0.505 -0.304 2.867
O -1.691 1.183 2.520
O 1.244 4.866 -0.716
C -0.684 0.773 -3.562
H 2.365 -1.704 2.405
C 1.941 2.913 0.035
H 0.565 5.168 -1.324
H -4.084 -0.110 1.648
H -0.130 -0.153 -3.577
S -1.816 -0.135 1.960
C 1.073 0.702 -0.789
C 0.684 -2.572 1.289
H 1.081 1.235 -1.736
O -1.304 0.243 -1.218
H -3.290 -1.074 0.368
C 0.853 -0.237 1.834
H 0.853 1.878 2.028
H -2.624 -0.320 -3.352
H 1.448 -0.301 -0.990
C -3.257 -0.154 0.942
H -0.619 2.788 -1.661
H 3.001 1.102 0.071
H -0.626 1.595 0.170
C 1.296 -3.760 0.579
C 1.711 -1.474 1.563
H -3.247 0.711 0.287
H 0.540 -5.058 1.995
H 0.207 -2.870 2.224
C -2.202 0.670 -3.426
H 2.417 1.150 2.333
C -0.344 -1.864 0.398
H 1.454 -5.787 0.716
H -0.294 1.576 -4.168
C -1.384 1.140 -2.292
O -1.494 2.469 -1.934
H -2.799 1.412 -3.933
H -1.318 -2.349 0.425
O 1.925 -3.637 -0.457
H 0.005 -1.882 -0.634
N 1.098 -4.966 1.169
C -0.389 -0.406 0.892
C -0.345 0.620 -0.239
H 2.613 3.533 0.625
H 2.333 -1.351 0.675

Vibrational wavenumbers, cm⁻¹: 30, 37, 38, 60, 64, 82, 90, 105, 122, 146, 152, 178, 192, 203, 207, 210, 226, 253, 253, 266, 277, 285, 322, 336, 354, 366, 367, 390, 413, 428, 449, 481, 494, 501, 517, 534, 552, 576, 597, 603, 631, 672, 680, 687, 704, 759, 775, 777, 788, 834, 869, 876, 904, 918, 922, 946, 960, 967, 973, 976, 984, 985, 996, 999, 1007, 1031, 1041, 1061, 1072, 1080, 1089, 1100, 1115, 1122, 1138, 1157, 1163, 1175, 1192, 1209, 1241, 1249, 1266, 1268, 1272, 1290, 1294, 1318, 1332, 1337, 1339, 1344, 1347, 1359, 1362, 1375, 1382, 1394, 1415, 1424, 1440, 1445, 1448, 1453, 1456, 1457, 1492, 1500, 1503, 1522, 1533, 1628, 1698, 1759, 3039, 3042, 3044, 3054, 3057, 3063, 3066, 3073, 3078, 3091, 3110, 3118, 3126, 3134, 3146, 3158, 3170, 3194, 3243, 3259, 3608, 3620, 3751, 3834
Zero-point energy: 1047 kJ/mol
Entropy at 298.15 K (vibrations below 60 cm^-1 counted as 60): 675.4 J/(mol K)
Rotational constants (GHz): 0.289, 0.170, 0.167

### CS(=O)(=O)[C@]12C[C@H]1CC[C@@H](/C=N/O)S2, C8H13NO3S2

27
CS(=O)(=O)[C@]12C[C@H]1CC[C@@H](/C=N/O)S2 C8H13NO3S2
C 0.003 -0.379 1.182
C 0.571 -1.708 1.634
H 1.765 0.497 -2.284
S -1.147 -0.350 -0.157
H 2.168 -0.237 1.450
H 0.164 -2.575 1.133
H -0.490 1.609 -1.397
H 1.695 1.251 -0.699
N -1.425 0.688 -3.488
C -0.200 0.563 -1.445
C -1.761 0.797 2.992
S -0.125 0.941 2.349
O -1.758 -0.017 -4.650
H -2.311 0.609 -5.122
H -1.869 1.603 3.714
O -0.033 2.174 1.621
H 0.783 -1.807 2.688
C 1.748 -0.890 -0.610
O 0.804 0.672 3.412
H -2.470 0.912 2.178
H -0.382 -1.023 -3.019
C 1.323 0.414 -1.290
C 1.433 -0.771 0.860
H 1.234 -1.744 -1.051
H 2.817 -1.048 -0.743
H -1.861 -0.168 3.480
C -0.674 -0.013 -2.737

Vibrational wavenumbers, cm⁻¹: 29, 51, 67, 92, 162, 179, 197, 218, 228, 255, 269, 276, 316, 357, 373, 408, 422, 432, 461, 498, 522, 546, 560, 599, 745, 771, 796, 833, 886, 899, 919, 949, 969, 975, 980, 985, 1012, 1067, 1083, 1093, 1102, 1154, 1165, 1194, 1210, 1246, 1260, 1269, 1287, 1321, 1348, 1351, 1362, 1380, 1422, 1446, 1458, 1467, 1477, 1493, 1498, 1697, 3047, 3056, 3063, 3096, 3106, 3113, 3121, 3145, 3161, 3169, 3179, 3245, 3843
Zero-point energy: 559 kJ/mol
Entropy at 298.15 K (vibrations below 60 cm^-1 counted as 60): 500.3 J/(mol K)
Rotational constants (GHz): 1.119, 0.337, 0.306